## Conformers (calculated, gas phase, atoms numbered as in the SMILES, hydrogens last, machine-learned potential, ±0.4 kJ/mol)

### CN(c1ncon1)[C@](O)(NC(=O)Nc1cc[nH]c1)B(O)O

{"conformer": "1", "shape": "C1-N2-C3-N4 -30°; C1-N2-C8-O9 46°; N2-C8-O9-H26 -86°; N2-C8-N10-C11 88°; C8-N10-C11-O12 -6°; hydrogen bond O9-H···O12 1.80 Å", "energy_above_the_lowest_kj_per_mol": 0.0}
{"conformer": "2", "shape": "C1-N2-C3-N4 -4°; C1-N2-C8-O9 0°; N2-C8-O9-H26 -76°; N2-C8-N10-C11 61°; C8-N10-C11-O12 23°; hydrogen bond O9-H···O12 1.83 Å; hydrogen bond O20-H···O9 2.07 Å; hydrogen bond O21-H···N7 1.91 Å", "energy_above_the_lowest_kj_per_mol": 2.3}
{"conformer": "3", "shape": "C1-N2-C3-N4 171°; C1-N2-C8-O9 54°; N2-C8-O9-H26 84°; N2-C8-N10-C11 -172°; C8-N10-C11-O12 126°; hydrogen bond O9-H···O20 2.22 Å; hydrogen bond N13-H···O9 2.04 Å", "energy_above_the_lowest_kj_per_mol": 9.2}
{"conformer": "4", "shape": "C1-N2-C3-N4 179°; C1-N2-C8-O9 66°; N2-C8-O9-H26 176°; N2-C8-N10-C11 -60°; C8-N10-C11-O12 -21°; hydrogen bond O21-H···O12 1.83 Å", "energy_above_the_lowest_kj_per_mol": 26.5}

### CN(c1ncon1)[C@H]1CC[C@](C)(Cl)[C@H](S)[C@H](SC[N+](=O)[O-])C1

{"conformer": "1", "shape": "C1-N2-C3-N4 20°; C1-N2-C8-C9 85°; C11-C14-S15-H36 69°; C14-C16-S17-C18 151°; C16-S17-C18-N19 -76°", "energy_above_the_lowest_kj_per_mol": 0.0}
{"conformer": "2", "shape": "C1-N2-C3-N4 -23°; C1-N2-C8-C9 133°; C11-C14-S15-H36 68°; C14-C16-S17-C18 144°; C16-S17-C18-N19 -85°", "energy_above_the_lowest_kj_per_mol": 4.2}
{"conformer": "3", "shape": "C1-N2-C3-N4 -25°; C1-N2-C8-C9 149°; C11-C14-S15-H36 -174°; C14-C16-S17-C18 70°; C16-S17-C18-N19 76°", "energy_above_the_lowest_kj_per_mol": 9.9}
{"conformer": "4", "shape": "C1-N2-C3-N4 173°; C1-N2-C8-C9 -53°; C11-C14-S15-H36 -166°; C14-C16-S17-C18 179°; C16-S17-C18-N19 -68°", "energy_above_the_lowest_kj_per_mol": 11.9}
{"conformer": "5", "shape": "C1-N2-C3-N4 25°; C1-N2-C8-C9 -54°; C11-C14-S15-H36 71°; C14-C16-S17-C18 108°; C16-S17-C18-N19 -62°", "energy_above_the_lowest_kj_per_mol": 14.9}

### CN(c1ncon1)[C@H]1CC[C@](C)(Cl)[C@@H](S)[C@H](SC[N+](=O)[O-])C1

{"conformer": "1", "shape": "C1-N2-C3-N4 -171°; C1-N2-C8-C9 -73°; C11-C14-S15-H36 82°; C14-C16-S17-C18 143°; C16-S17-C18-N19 94°", "energy_above_the_lowest_kj_per_mol": 0.0}
{"conformer": "2", "shape": "C1-N2-C3-N4 -26°; C1-N2-C8-C9 -69°; C11-C14-S15-H36 -68°; C14-C16-S17-C18 115°; C16-S17-C18-N19 76°", "energy_above_the_lowest_kj_per_mol": 5.7}
{"conformer": "3", "shape": "C1-N2-C3-N4 173°; C1-N2-C8-C9 -67°; C11-C14-S15-H36 -161°; C14-C16-S17-C18 52°; C16-S17-C18-N19 63°", "energy_above_the_lowest_kj_per_mol": 6.1}
{"conformer": "4", "shape": "C1-N2-C3-N4 24°; C1-N2-C8-C9 -74°; C11-C14-S15-H36 -164°; C14-C16-S17-C18 140°; C16-S17-C18-N19 86°", "energy_above_the_lowest_kj_per_mol": 8.3}
{"conformer": "5", "shape": "C1-N2-C3-N4 -172°; C1-N2-C8-C9 88°; C11-C14-S15-H36 -67°; C14-C16-S17-C18 67°; C16-S17-C18-N19 -87°", "energy_above_the_lowest_kj_per_mol": 9.6}

### CN(c1ncon1)[C@H]1CC[C@@](C)(Cl)[C@@H](S)[C@H](SC[N+](=O)[O-])C1

{"conformer": "1", "shape": "C1-N2-C3-N4 -179°; C1-N2-C8-C9 -52°; C11-C14-S15-H36 -171°; C14-C16-S17-C18 -94°; C16-S17-C18-N19 87°", "energy_above_the_lowest_kj_per_mol": 0.0}
{"conformer": "2", "shape": "C1-N2-C3-N4 171°; C1-N2-C8-C9 -63°; C11-C14-S15-H36 172°; C14-C16-S17-C18 153°; C16-S17-C18-N19 -70°", "energy_above_the_lowest_kj_per_mol": 8.5}
{"conformer": "3", "shape": "C1-N2-C3-N4 -23°; C1-N2-C8-C9 -77°; C11-C14-S15-H36 78°; C14-C16-S17-C18 -54°; C16-S17-C18-N19 -65°", "energy_above_the_lowest_kj_per_mol": 10.5}
{"conformer": "4", "shape": "C1-N2-C3-N4 173°; C1-N2-C8-C9 -74°; C11-C14-S15-H36 -152°; C14-C16-S17-C18 -81°; C16-S17-C18-N19 72°", "energy_above_the_lowest_kj_per_mol": 10.6}
{"conformer": "5", "shape": "C1-N2-C3-N4 22°; C1-N2-C8-C9 -62°; C11-C14-S15-H36 -177°; C14-C16-S17-C18 133°; C16-S17-C18-N19 73°", "energy_above_the_lowest_kj_per_mol": 13.4}

### CN(c1ncon1)C1CCCCCC1

{"conformer": "1", "shape": "C1-N2-C3-N4 173°; C1-N2-C8-C9 -67°", "energy_above_the_lowest_kj_per_mol": 0.0}
{"conformer": "2", "shape": "C1-N2-C3-N4 174°; C1-N2-C8-C9 64°", "energy_above_the_lowest_kj_per_mol": 0.9}
{"conformer": "3", "shape": "C1-N2-C3-N4 174°; C1-N2-C8-C9 56°", "energy_above_the_lowest_kj_per_mol": 1.6}
{"conformer": "4", "shape": "C1-N2-C3-N4 -21°; C1-N2-C8-C9 56°", "energy_above_the_lowest_kj_per_mol": 2.0}
{"conformer": "5", "shape": "C1-N2-C3-N4 -175°; C1-N2-C8-C9 57°", "energy_above_the_lowest_kj_per_mol": 2.1}

### CN(c1nn[nH]c1C=O)[C@H](C(=O)O)C(C)(C)C

{"conformer": "1", "shape": "C1-N2-C3-N4 -172°; N6-C7-C8-O9 0°; C1-N2-C10-C11 42°; N2-C10-C11-O12 -123°; C10-C11-O13-H24 180°", "energy_above_the_lowest_kj_per_mol": 0.0}
{"conformer": "2", "shape": "C1-N2-C3-N4 -179°; N6-C7-C8-O9 0°; C1-N2-C10-C11 50°; N2-C10-C11-O12 -62°; C10-C11-O13-H24 179°", "energy_above_the_lowest_kj_per_mol": 0.9}
{"conformer": "3", "shape": "C1-N2-C3-N4 173°; N6-C7-C8-O9 1°; C1-N2-C10-C11 -123°; N2-C10-C11-O12 -141°; C10-C11-O13-H24 179°", "energy_above_the_lowest_kj_per_mol": 9.5}
{"conformer": "4", "shape": "C1-N2-C3-N4 11°; N6-C7-C8-O9 -1°; C1-N2-C10-C11 40°; N2-C10-C11-O12 -109°; C10-C11-O13-H24 -177°", "energy_above_the_lowest_kj_per_mol": 9.7}
{"conformer": "5", "shape": "C1-N2-C3-N4 180°; N6-C7-C8-O9 1°; C1-N2-C10-C11 67°; N2-C10-C11-O12 -148°; C10-C11-O13-H24 -5°", "energy_above_the_lowest_kj_per_mol": 10.1}